Vibrations, computed (isolated molecules, harmonic):

**C=Cc1cscn1, C5H5NS**

Frequencies (harmonic, cm-1): 102, 212, 242, 437, 482, 590, 600, 681, 726, 770, 841, 845, 897, 944, 947, 1012, 1042, 1150, 1271, 1321, 1365, 1425, 1477, 1534, 1684, 3160, 3175, 3229, 3257, 3259
Zero-point energy: 231 kJ/mol
Entropy at 298.15 K (vibrations below 60 cm^-1 counted as 60): 331.5 J/(mol K)
Rotational constants (GHz): 7.037, 1.530, 1.257

**O=S(=O)(NCO)c1cccc(S)c1, C7H9NO3S2**

Frequencies (harmonic, cm-1): 22, 38, 100, 122, 140, 165, 185, 222, 260, 291, 325, 360, 400, 429, 450, 479, 523, 542, 569, 609, 632, 681, 694, 792, 800, 865, 906, 926, 941, 998, 1012, 1033, 1084, 1104, 1107, 1119, 1152, 1189, 1195, 1253, 1300, 1337, 1382, 1389, 1441, 1452, 1455, 1502, 1517, 1620, 1630, 2718, 3053, 3142, 3186, 3203, 3205, 3218, 3565, 3780
Zero-point energy: 424 kJ/mol
Entropy at 298.15 K (vibrations below 60 cm^-1 counted as 60): 472.9 J/(mol K)
Rotational constants (GHz): 1.060, 0.384, 0.327

**CC#CC(CC(F)F)(OC)OC, C8H12F2O2**

Frequencies (harmonic, cm-1): 11, 44, 62, 72, 98, 104, 123, 151, 186, 215, 262, 264, 294, 329, 363, 376, 429, 465, 500, 563, 586, 633, 755, 866, 942, 974, 1057, 1057, 1081, 1101, 1103, 1143, 1156, 1186, 1190, 1191, 1194, 1232, 1254, 1275, 1341, 1402, 1420, 1442, 1468, 1474, 1482, 1490, 1491, 1498, 1508, 1519, 1523, 2309, 3032, 3039, 3052, 3088, 3104, 3119, 3127, 3129, 3137, 3148, 3152, 3158
Zero-point energy: 506 kJ/mol
Entropy at 298.15 K (vibrations below 60 cm^-1 counted as 60): 503.2 J/(mol K)
Rotational constants (GHz): 1.273, 0.531, 0.515

**Br/C=C/CC1CC1, C6H9Br**

Frequencies (harmonic, cm-1): 62, 72, 135, 236, 254, 278, 399, 478, 722, 762, 788, 823, 845, 906, 938, 966, 1003, 1050, 1075, 1088, 1136, 1151, 1203, 1221, 1231, 1283, 1305, 1336, 1419, 1473, 1484, 1519, 1671, 3021, 3072, 3141, 3147, 3164, 3168, 3211, 3229, 3242
Zero-point energy: 351 kJ/mol
Entropy at 298.15 K (vibrations below 60 cm^-1 counted as 60): 380.2 J/(mol K)
Rotational constants (GHz): 8.313, 0.491, 0.477

**O=[N+]([O-])[C@@H]1C[C@@H]2CCCCCC[C@@H]2CN1, C11H20N2O2**

Frequencies (harmonic, cm-1): 32, 55, 108, 128, 172, 193, 225, 243, 257, 279, 319, 325, 376, 378, 442, 452, 473, 488, 534, 568, 629, 645, 708, 784, 787, 810, 832, 861, 885, 903, 923, 940, 943, 972, 993, 1017, 1030, 1045, 1058, 1096, 1110, 1125, 1135, 1158, 1163, 1171, 1197, 1204, 1240, 1252, 1264, 1284, 1288, 1304, 1305, 1322, 1344, 1354, 1365, 1375, 1378, 1386, 1394, 1396, 1404, 1407, 1416, 1418, 1433, 1478, 1489, 1490, 1496, 1498, 1503, 1506, 1509, 1527, 1611, 2947, 2954, 2971, 3013, 3014, 3020, 3022, 3034, 3040, 3045, 3062, 3063, 3066, 3071, 3074, 3084, 3089, 3094, 3117, 3544
Zero-point energy: 825 kJ/mol
Entropy at 298.15 K (vibrations below 60 cm^-1 counted as 60): 477.0 J/(mol K)
Rotational constants (GHz): 1.295, 0.332, 0.306

**O=[N+]([O-])[C@@H]1C[C@H]2CCCCCC[C@@H]2CN1, C11H20N2O2**

Frequencies (harmonic, cm-1): 34, 69, 72, 112, 126, 194, 225, 261, 294, 323, 340, 348, 371, 380, 424, 453, 472, 497, 516, 549, 581, 602, 732, 741, 749, 806, 828, 836, 850, 889, 902, 915, 955, 962, 976, 993, 1020, 1057, 1065, 1079, 1118, 1135, 1139, 1151, 1160, 1180, 1202, 1224, 1239, 1250, 1270, 1293, 1294, 1300, 1316, 1327, 1336, 1342, 1364, 1378, 1380, 1385, 1391, 1396, 1400, 1402, 1411, 1420, 1434, 1480, 1488, 1491, 1492, 1495, 1510, 1517, 1520, 1524, 1602, 2985, 2988, 3016, 3019, 3020, 3028, 3030, 3037, 3045, 3055, 3055, 3064, 3067, 3069, 3075, 3081, 3085, 3094, 3127, 3570
Zero-point energy: 825 kJ/mol
Entropy at 298.15 K (vibrations below 60 cm^-1 counted as 60): 480.4 J/(mol K)
Rotational constants (GHz): 1.205, 0.378, 0.327